Calculated positions (Å), relaxed positions (Å), forces (eV/Å, ±0.009) and work on the way back, half of force times distance (eV), distorted molecules. Atoms in the order of the SMILES, hydrogens last

**C[S@](=O)[C@@H]1CC[C@H](Oc2ccccc2)C1=O**

{"atoms": ["C", "S", "O", "C", "C", "C", "C", "O", "C", "C", "C", "C", "C", "C", "C", "O", "H", "H", "H", "H", "H", "H", "H", "H", "H", "H", "H", "H", "H", "H"],
 "positions": [[0.332, 1.874, 1.491], [-0.317, 1.202, 2.989], [0.766, 1.273, 3.887], [-0.491, -0.591, 2.468], [0.645, -1.334, 2.491], [0.468, -2.334, 1.303], [-0.495, -1.626, 0.318], [0.569, -0.717, -0.42], [0.22, -0.08, -1.532], [-1.097, 0.119, -1.944], [-1.304, 0.852, -3.204], [-0.271, 1.349, -3.869], [1.099, 1.475, -3.284], [1.222, 0.608, -2.175], [-1.309, -0.674, 1.213], [-2.328, -0.246, 0.881], [-0.36, 1.801, 0.702], [1.184, 1.245, 1.246], [0.587, 2.999, 1.649], [-1.148, -0.816, 3.279], [0.891, -1.805, 3.39], [1.591, -0.72, 2.178], [1.309, -2.838, 0.97], [-0.181, -3.215, 1.721], [-0.892, -2.174, -0.496], [-1.897, -0.397, -1.45], [-2.466, 0.836, -3.521], [-0.502, 1.958, -4.756], [1.908, 1.715, -3.931], [2.323, 0.45, -1.762]],
 "relaxed_positions": [[0.381, 1.845, 1.446], [-0.328, 1.247, 2.985], [0.776, 1.227, 3.973], [-0.58, -0.508, 2.516], [0.702, -1.338, 2.435], [0.398, -2.36, 1.327], [-0.372, -1.565, 0.291], [0.59, -0.755, -0.374], [0.22, -0.063, -1.498], [-1.082, 0.029, -1.978], [-1.322, 0.763, -3.139], [-0.289, 1.401, -3.809], [1.01, 1.305, -3.311], [1.267, 0.578, -2.161], [-1.273, -0.679, 1.174], [-2.352, -0.231, 0.875], [-0.374, 1.835, 0.662], [1.245, 1.247, 1.169], [0.683, 2.868, 1.656], [-1.255, -0.876, 3.292], [0.946, -1.801, 3.385], [1.545, -0.71, 2.152], [1.291, -2.811, 0.9], [-0.244, -3.154, 1.711], [-0.947, -2.156, -0.422], [-1.905, -0.428, -1.452], [-2.335, 0.837, -3.51], [-0.488, 1.969, -4.706], [1.825, 1.797, -3.823], [2.268, 0.486, -1.764]],
 "forces": [[1.096, 1.602, 0.302], [-3.339, 0.525, -2.4], [3.307, -0.102, 3.084], [-5.238, 4.817, 1.377], [6.682, -1.715, -3.7], [-4.467, -1.362, 1.901], [4.706, 1.421, -0.32], [-0.674, -1.648, 1.972], [-2.382, 1.265, -0.142], [0.729, 0.375, -2.127], [-4.198, -2.907, 3.054], [2.944, 3.556, -1.22], [-4.058, -3.809, 0.125], [5.024, 1.403, -0.503], [4.344, -3.407, -0.444], [-4.219, 2.398, -0.371], [-1.052, -0.029, -1.013], [0.4, 0.414, -0.082], [-0.265, -2.176, -0.057], [-0.762, -0.576, 0.553], [0.215, -0.69, 1.279], [-1.512, -0.75, 0.774], [1.713, -0.273, -1.144], [0.842, 1.305, -0.535], [-1.024, -0.699, -0.252], [-0.373, 0.205, 0.079], [3.096, 0.396, 0.246], [0.318, -0.5, 0.166], [0.57, 0.669, 0.085], [-2.424, 0.287, -0.684]],
 "work": [[-0.003], [0.035], [0.151], [0.466], [0.297], [0.197], [0.337], [0.07], [0.008], [0.025], [0.266], [0.029], [0.503], [0.088], [0.095], [0.07], [0.027], [0.016], [0.13], [0.062], [0.001], [0.021], [0.021], [0.016], [0.013], [-0.002], [0.204], [0.004], [0.008], [0.073]]}

Sum of the work: 3.228 eV. Energy above the relaxed shape: 3.290 eV

**COc1ccc(CCC[S@](C)=O)cc1**

{"atoms": ["C", "O", "C", "C", "C", "C", "C", "C", "C", "S", "C", "O", "C", "C", "H", "H", "H", "H", "H", "H", "H", "H", "H", "H", "H", "H", "H", "H", "H", "H"],
 "positions": [[-0.108, 3.044, -3.518], [0.485, 3.516, -2.077], [-0.021, 2.473, -1.221], [-0.683, 1.25, -1.367], [-1.045, 0.529, -0.258], [-0.581, 0.707, 0.857], [-0.787, -0.254, 2.123], [0.334, -1.098, 2.44], [0.848, -1.922, 1.457], [-0.235, -3.284, 0.93], [0.917, -4.092, -0.201], [-1.259, -2.878, 0.253], [0.084, 1.885, 1.234], [0.321, 2.697, 0.029], [0.213, 4.078, -4.019], [0.333, 2.268, -3.857], [-1.262, 3.182, -3.366], [-1.073, 1.124, -2.373], [-1.551, -0.512, -0.558], [-1.294, 0.497, 2.955], [-1.801, -0.918, 1.785], [0.008, -1.63, 3.358], [1.21, -0.412, 2.771], [1.986, -2.248, 1.435], [1.052, -1.207, 0.466], [0.935, -3.299, -0.922], [0.221, -4.848, -0.783], [1.724, -4.32, 0.147], [0.35, 2.193, 2.207], [0.923, 3.744, 0.239]],
 "relaxed_positions": [[-0.158, 3.169, -3.418], [0.295, 3.42, -2.104], [-0.036, 2.5, -1.155], [-0.753, 1.335, -1.403], [-1.037, 0.464, -0.349], [-0.624, 0.736, 0.948], [-0.904, -0.223, 2.074], [0.325, -1.057, 2.455], [0.878, -1.915, 1.325], [-0.185, -3.327, 0.95], [0.883, -4.027, -0.312], [-1.389, -2.822, 0.241], [0.096, 1.914, 1.175], [0.39, 2.788, 0.143], [0.193, 4.0, -4.02], [0.256, 2.238, -3.81], [-1.247, 3.124, -3.458], [-1.096, 1.09, -2.397], [-1.579, -0.453, -0.547], [-1.219, 0.336, 2.958], [-1.722, -0.883, 1.793], [0.088, -1.693, 3.312], [1.123, -0.382, 2.776], [1.845, -2.341, 1.6], [0.987, -1.344, 0.401], [1.059, -3.274, -1.078], [0.351, -4.875, -0.737], [1.817, -4.357, 0.138], [0.424, 2.155, 2.179], [0.938, 3.703, 0.318]],
 "forces": [[-3.043, 11.475, 4.06], [-2.844, -4.47, -2.321], [0.895, 0.31, -1.213], [-0.621, 2.74, -3.278], [-4.381, -6.01, -10.868], [3.555, 0.887, 13.866], [-6.982, 2.438, -2.593], [1.506, 2.576, 6.211], [4.322, -1.141, -7.625], [13.59, -6.67, 10.898], [-11.479, 2.446, -5.397], [-13.617, 5.862, -9.689], [-0.132, 1.075, -5.783], [3.325, 4.008, 8.006], [-0.647, -2.692, 0.265], [2.605, -5.439, -2.093], [2.281, -1.143, -0.584], [-0.177, -1.016, 0.301], [0.817, 2.357, 1.02], [1.892, -2.212, -1.536], [2.72, 1.402, 1.058], [0.605, -0.129, -0.278], [-1.293, -0.91, -0.199], [-2.342, 0.055, 1.157], [-1.017, -1.567, 1.8], [0.877, 0.481, -0.758], [1.804, 0.846, 1.632], [8.971, -3.099, 3.805], [0.364, 0.132, 0.737], [-1.555, -2.588, -0.602]],
 "work": [[0.996], [0.516], [-0.043], [0.197], [0.672], [0.567], [0.51], [0.093], [0.564], [0.592], [0.574], [1.107], [0.185], [0.753], [0.111], [-0.068], [0.077], [0.016], [0.064], [0.247], [0.136], [0.035], [0.042], [0.258], [0.082], [0.12], [0.143], [0.457], [0.001], [0.018]]}

Sum of the work: 9.024 eV. Energy above the relaxed shape: 8.611 eV